# Calculated bond dissociation enthalpy by substituent (isolated molecules, 298.15 K, ±2 kJ/mol)

| substituent | molecule | product | bond dissociation enthalpy (kJ/mol) |
| --- | --- | --- | --- |
| vinyl | C=CCOC(=O)C(N)C#N | C=C[CH]OC(=O)C(N)C#N + [H] | 353.1 |
| phenyl | N#CC(N)C(=O)OCc1ccccc1 | N#CC(N)C(=O)O[CH]c1ccccc1 + [H] | 366.7 |
| ethynyl | C#CCOC(=O)C(N)C#N | C#C[CH]OC(=O)C(N)C#N + [H] | 371.1 |
| formyl | N#CC(N)C(=O)OCC=O | N#CC(N)C(=O)O[CH]C=O + [H] | 383.1 |
| cyano | N#CCOC(=O)C(N)C#N | N#C[CH]OC(=O)C(N)C#N + [H] | 383.8 |
| acetyl | CC(=O)COC(=O)C(N)C#N | CC(=O)[CH]OC(=O)C(N)C#N + [H] | 390.8 |
| carbamoyl | N#CC(N)C(=O)OCC(N)=O | N#CC(N)C(=O)O[CH]C(N)=O + [H] | 397.4 |
| carboxy | N#CC(N)C(=O)OCC(=O)O | N#CC(N)C(=O)O[CH]C(=O)O + [H] | 398.8 |
| methoxycarbonyl | COC(=O)COC(=O)C(N)C#N | COC(=O)[CH]OC(=O)C(N)C#N + [H] | 399.5 |
| methylthio | CSCOC(=O)C(N)C#N | CS[CH]OC(=O)C(N)C#N + [H] | 400.6 |
| dimethylamino | CN(C)COC(=O)C(N)C#N | CN(C)[CH]OC(=O)C(N)C#N + [H] | 407.3 |
| mercapto | N#CC(N)C(=O)OCS | N#CC(N)C(=O)O[CH]S + [H] | 408.1 |
| cyclopropyl | N#CC(N)C(=O)OCC1CC1 | N#CC(N)C(=O)O[CH]C1CC1 + [H] | 409.0 |
| amino | N#CC(N)C(=O)OCN | N#CC(N)C(=O)O[CH]N + [H] | 411.7 |
| methyl | CCOC(=O)C(N)C#N | C[CH]OC(=O)C(N)C#N + [H] | 412.7 |
| hydroxy | N#CC(N)C(=O)OCO | N#CC(N)C(=O)O[CH]O + [H] | 414.2 |
| chloro | N#CC(N)C(=O)OCCl | N#CC(N)C(=O)O[CH]Cl + [H] | 415.0 |
| ethyl | CCCOC(=O)C(N)C#N | CC[CH]OC(=O)C(N)C#N + [H] | 415.2 |
| isopropyl | CC(C)COC(=O)C(N)C#N | CC(C)[CH]OC(=O)C(N)C#N + [H] | 416.2 |
| methoxy | COCOC(=O)C(N)C#N | CO[CH]OC(=O)C(N)C#N + [H] | 416.3 |
| benzyl | N#CC(N)C(=O)OCCc1ccccc1 | N#CC(N)C(=O)O[CH]Cc1ccccc1 + [H] | 416.4 |
| tert-butyl | CC(C)(C)COC(=O)C(N)C#N | CC(C)(C)[CH]OC(=O)C(N)C#N + [H] | 416.5 |
| acetamido | CC(=O)NCOC(=O)C(N)C#N | CC(=O)N[CH]OC(=O)C(N)C#N + [H] | 418.0 |
| hydroxymethyl | N#CC(N)C(=O)OCCO | N#CC(N)C(=O)O[CH]CO + [H] | 418.3 |
| bromo | N#CC(N)C(=O)OCBr | N#CC(N)C(=O)O[CH]Br + [H] | 418.6 |
| aminomethyl | N#CC(N)C(=O)OCCN | N#CC(N)C(=O)O[CH]CN + [H] | 420.1 |
| H | COC(=O)C(N)C#N | [CH2]OC(=O)C(N)C#N + [H] | 420.3 |
| nitro | N#CC(N)C(=O)OC[N+](=O)[O-] | N#CC(N)C(=O)O[CH][N+](=O)[O-] + [H] | 421.1 |
| trifluoromethyl | N#CC(N)C(=O)OCC(F)(F)F | N#CC(N)C(=O)O[CH]C(F)(F)F + [H] | 422.9 |
| methylsulfonyl | CS(=O)(=O)COC(=O)C(N)C#N | CS(=O)(=O)[CH]OC(=O)C(N)C#N + [H] | 426.6 |
| fluoro | N#CC(N)C(=O)OCF | N#CC(N)C(=O)O[CH]F + [H] | 427.2 |
| acetoxy | CC(=O)OCOC(=O)C(N)C#N | CC(=O)O[CH]OC(=O)C(N)C#N + [H] | 430.6 |

| substituent | molecule | product | bond dissociation enthalpy (kJ/mol) |
| --- | --- | --- | --- |
| ethyl | CCCNC(=O)NCSC | CCCNC([NH])=O + [CH2]SC | 350.2 |
| cyclopropyl | CSCNC(=O)NCC1CC1 | [CH2]SC + [NH]C(=O)NCC1CC1 | 350.5 |
| H | CNC(=O)NCSC | CNC([NH])=O + [CH2]SC | 351.0 |
| isopropyl | CSCNC(=O)NCC(C)C | [CH2]SC + CC(C)CNC([NH])=O | 351.0 |
| tert-butyl | CSCNC(=O)NCC(C)(C)C | [CH2]SC + CC(C)(C)CNC([NH])=O | 351.0 |
| formyl | CSCNC(=O)NCC=O | [CH2]SC + [NH]C(=O)NCC=O | 351.1 |
| methyl | CCNC(=O)NCSC | CCNC([NH])=O + [CH2]SC | 351.5 |
| vinyl | C=CCNC(=O)NCSC | C=CCNC([NH])=O + [CH2]SC | 352.3 |
| methylthio | CSCNC(=O)NCSC | [CH2]SC + CSCNC([NH])=O | 352.4 |
| aminomethyl | CSCNC(=O)NCCN | [CH2]SC + [NH]C(=O)NCCN | 352.8 |
| benzyl | CSCNC(=O)NCCc1ccccc1 | [CH2]SC + [NH]C(=O)NCCc1ccccc1 | 353.1 |
| amino | CSCNC(=O)NCN | [CH2]SC + [NH]C(=O)NCN | 353.3 |
| ethynyl | C#CCNC(=O)NCSC | C#CCNC([NH])=O + [CH2]SC | 353.8 |
| phenyl | CSCNC(=O)NCc1ccccc1 | [CH2]SC + [NH]C(=O)NCc1ccccc1 | 353.9 |
| carbamoyl | CSCNC(=O)NCC(N)=O | [CH2]SC + [NH]C(=O)NCC(N)=O | 355.0 |
| acetyl | CSCNC(=O)NCC(C)=O | [CH2]SC + CC(=O)CNC([NH])=O | 355.7 |
| mercapto | CSCNC(=O)NCS | [CH2]SC + [NH]C(=O)NCS | 355.9 |
| methoxycarbonyl | COC(=O)CNC(=O)NCSC | COC(=O)CNC([NH])=O + [CH2]SC | 356.4 |
| hydroxymethyl | CSCNC(=O)NCCO | [CH2]SC + [NH]C(=O)NCCO | 356.6 |
| carboxy | CSCNC(=O)NCC(=O)O | [CH2]SC + [NH]C(=O)NCC(=O)O | 356.8 |
| dimethylamino | CSCNC(=O)NCN(C)C | [CH2]SC + CN(C)CNC([NH])=O | 357.7 |
| chloro | CSCNC(=O)NCCl | [CH2]SC + [NH]C(=O)NCCl | 357.8 |
| trifluoromethyl | CSCNC(=O)NCC(F)(F)F | [CH2]SC + [NH]C(=O)NCC(F)(F)F | 358.0 |
| hydroxy | CSCNC(=O)NCO | [CH2]SC + [NH]C(=O)NCO | 358.4 |
| acetoxy | CSCNC(=O)NCOC(C)=O | [CH2]SC + CC(=O)OCNC([NH])=O | 358.9 |
| fluoro | CSCNC(=O)NCF | [CH2]SC + [NH]C(=O)NCF | 359.0 |
| methoxy | COCNC(=O)NCSC | COCNC([NH])=O + [CH2]SC | 359.0 |
| cyano | CSCNC(=O)NCC#N | [CH2]SC + N#CCNC([NH])=O | 359.0 |
| acetamido | CSCNC(=O)NCNC(C)=O | [CH2]SC + CC(=O)NCNC([NH])=O | 359.1 |
| bromo | CSCNC(=O)NCBr | [CH2]SC + [NH]C(=O)NCBr | 360.1 |
| methylsulfonyl | CSCNC(=O)NCS(C)(=O)=O | [CH2]SC + CS(=O)(=O)CNC([NH])=O | 360.2 |
| nitro | CSCNC(=O)NC[N+](=O)[O-] | [CH2]SC + [NH]C(=O)NC[N+](=O)[O-] | 365.7 |

| substituent | molecule | product | bond dissociation enthalpy (kJ/mol) |
| --- | --- | --- | --- |
| diazomethyl | [N-]=[N+]=CCC(=O)NCF | [N-]=[N+]=C[CH]C(=O)NCF + [H] | 322.9 |
| amino | NCC(=O)NCF | N[CH]C(=O)NCF + [H] | 344.6 |
| vinyl | C=CCC(=O)NCF | C=C[CH]C(=O)NCF + [H] | 344.7 |
| hydroxy | O=C(CO)NCF | O=C([CH]O)NCF + [H] | 353.1 |
| acetamido | CC(=O)NCC(=O)NCF | CC(=O)N[CH]C(=O)NCF + [H] | 357.2 |
| propynyl | CC#CCC(=O)NCF | CC#C[CH]C(=O)NCF + [H] | 357.4 |
| ethynyl | C#CCC(=O)NCF | C#C[CH]C(=O)NCF + [H] | 361.9 |
| mercapto | O=C(CS)NCF | O=C([CH]S)NCF + [H] | 362.6 |
| phenyl | O=C(Cc1ccccc1)NCF | O=C([CH]c1ccccc1)NCF + [H] | 367.0 |
| methoxy | COCC(=O)NCF | CO[CH]C(=O)NCF + [H] | 370.4 |
| methylthio | CSCC(=O)NCF | CS[CH]C(=O)NCF + [H] | 373.9 |
| dimethylamino | CN(C)CC(=O)NCF | CN(C)[CH]C(=O)NCF + [H] | 373.9 |
| formyl | O=CCC(=O)NCF | O=C[CH]C(=O)NCF + [H] | 377.4 |
| cyclopropyl | O=C(CC1CC1)NCF | O=C([CH]C1CC1)NCF + [H] | 378.3 |
| acetyl | CC(=O)CC(=O)NCF | CC(=O)[CH]C(=O)NCF + [H] | 381.6 |
| cyano | N#CCC(=O)NCF | N#C[CH]C(=O)NCF + [H] | 383.1 |
| acetoxy | CC(=O)OCC(=O)NCF | CC(=O)O[CH]C(=O)NCF + [H] | 386.0 |
| methyl | CCC(=O)NCF | C[CH]C(=O)NCF + [H] | 386.9 |
| chloro | O=C(CCl)NCF | O=C([CH]Cl)NCF + [H] | 388.2 |
| methoxycarbonyl | COC(=O)CC(=O)NCF | COC(=O)[CH]C(=O)NCF + [H] | 389.0 |
| carboxy | O=C(O)CC(=O)NCF | O=C(O)[CH]C(=O)NCF + [H] | 389.2 |
| carbamoyl | NC(=O)CC(=O)NCF | NC(=O)[CH]C(=O)NCF + [H] | 389.4 |
| benzyl | O=C(CCc1ccccc1)NCF | O=C([CH]Cc1ccccc1)NCF + [H] | 390.1 |
| bromo | O=C(CBr)NCF | O=C([CH]Br)NCF + [H] | 392.6 |
| methylsulfonyloxy | CS(=O)(=O)OCC(=O)NCF | CS(=O)(=O)O[CH]C(=O)NCF + [H] | 394.1 |
| isopropyl | CC(C)CC(=O)NCF | CC(C)[CH]C(=O)NCF + [H] | 396.3 |
| fluoro | O=C(CF)NCF | O=C([CH]F)NCF + [H] | 397.7 |
| tert-butyl | CC(C)(C)CC(=O)NCF | CC(C)(C)[CH]C(=O)NCF + [H] | 397.8 |
| ethyl | CCCC(=O)NCF | CC[CH]C(=O)NCF + [H] | 399.4 |
| aminomethyl | NCCC(=O)NCF | NC[CH]C(=O)NCF + [H] | 402.7 |
| hydroxymethyl | O=C(CCO)NCF | O=C([CH]CO)NCF + [H] | 402.7 |
| nitro | O=C(C[N+](=O)[O-])NCF | O=C([CH][N+](=O)[O-])NCF + [H] | 402.8 |
| H | CC(=O)NCF | [CH2]C(=O)NCF + [H] | 411.8 |
| trifluoromethyl | O=C(CC(F)(F)F)NCF | O=C([CH]C(F)(F)F)NCF + [H] | 419.5 |
| methylsulfonyl | CS(=O)(=O)CC(=O)NCF | CS(=O)(=O)[CH]C(=O)NCF + [H] | 420.5 |